Calculated electron affinities of radicals (isolated molecules, 298.15 K, machine-learned potential, ±0.03 eV)

{"radical": "[CH2]C(=O)Nc1ccc2ccc(Cl)cc2n1", "anion": "[CH2-]C(=O)Nc1ccc2ccc(Cl)cc2n1", "electron_affinity_ev": 2.342}
{"radical": "CC(=O)[N]c1ccc2ccc(Cl)cc2n1", "anion": "CC(=O)[N-]c1ccc2ccc(Cl)cc2n1", "electron_affinity_ev": 3.250}